# Conformers, computed (gas phase, atoms numbered as in the SMILES, hydrogens last, ±0.1 kcal/mol)

## CO[C@H]1O[C@@H]([N+](=O)[O-])[C@H](CN)[C@H]1Cl

conformer: shape | relative energy (kcal/mol)
- 1: C1-O2-C3-O4 69°; O4-C5-N6-O7 -176°; C5-C9-C10-N11 -58°; C9-C10-N11-H22 -90° | 0.00
- 2: C1-O2-C3-O4 68°; O4-C5-N6-O7 10°; C5-C9-C10-N11 -54°; C9-C10-N11-H22 -138° | 0.43
- 3: C1-O2-C3-O4 70°; O4-C5-N6-O7 12°; C5-C9-C10-N11 75°; C9-C10-N11-H22 -48° | 1.88
- 4: C1-O2-C3-O4 69°; O4-C5-N6-O7 5°; C5-C9-C10-N11 -60°; C9-C10-N11-H22 -62° | 2.32
- 5: C1-O2-C3-O4 64°; O4-C5-N6-O7 81°; C5-C9-C10-N11 60°; C9-C10-N11-H22 69° | 3.24

## NN/C(=N/O/C=N/c1ccccc1)c1c(F)nsc1S

- 1: H21-N1-N2-C3 81°; N1-N2-C3-N4 -13°; C3-N4-O5-C6 -90°; N4-O5-C6-N7 9°; C6-N7-C8-C9 -55° | 0.00
- 2: H21-N1-N2-C3 73°; N1-N2-C3-N4 -8°; C3-N4-O5-C6 89°; N4-O5-C6-N7 -9°; C6-N7-C8-C9 -129° | 0.62
- 3: H21-N1-N2-C3 74°; N1-N2-C3-N4 -8°; C3-N4-O5-C6 97°; N4-O5-C6-N7 -18°; C6-N7-C8-C9 -56° | 1.03
- 4: H21-N1-N2-C3 82°; N1-N2-C3-N4 -10°; C3-N4-O5-C6 -172°; N4-O5-C6-N7 -176°; C6-N7-C8-C9 50° | 2.65
- 5: H21-N1-N2-C3 31°; N1-N2-C3-N4 16°; C3-N4-O5-C6 135°; N4-O5-C6-N7 -14°; C6-N7-C8-C9 -51° | 3.09

## NN/C(=N\O/C=N/c1ccccc1)c1c(F)nsc1S

- 1: H21-N1-N2-C3 81°; N1-N2-C3-N4 156°; C3-N4-O5-C6 -133°; N4-O5-C6-N7 12°; C6-N7-C8-C9 47° | 0.00
- 2: H21-N1-N2-C3 -107°; N1-N2-C3-N4 158°; C3-N4-O5-C6 -135°; N4-O5-C6-N7 11°; C6-N7-C8-C9 -48° | 0.98
- 3: H21-N1-N2-C3 -79°; N1-N2-C3-N4 -160°; C3-N4-O5-C6 -175°; N4-O5-C6-N7 -175°; C6-N7-C8-C9 49° | 1.90
- 4: H21-N1-N2-C3 134°; N1-N2-C3-N4 156°; C3-N4-O5-C6 -178°; N4-O5-C6-N7 -178°; C6-N7-C8-C9 -133° | 2.02
- 5: H21-N1-N2-C3 -36°; N1-N2-C3-N4 148°; C3-N4-O5-C6 -175°; N4-O5-C6-N7 178°; C6-N7-C8-C9 -46° | 4.45

## NN/C(=N\O/C=N\c1ccccc1)c1c(F)nsc1S

- 1: H21-N1-N2-C3 -40°; N1-N2-C3-N4 158°; C3-N4-O5-C6 180°; N4-O5-C6-N7 176°; C6-N7-C8-C9 -123° | 0.00
- 2: H21-N1-N2-C3 -39°; N1-N2-C3-N4 -35°; C3-N4-O5-C6 -177°; N4-O5-C6-N7 -178°; C6-N7-C8-C9 119° | 1.79
- 3: H21-N1-N2-C3 -38°; N1-N2-C3-N4 -34°; C3-N4-O5-C6 -179°; N4-O5-C6-N7 -178°; C6-N7-C8-C9 -109° | 1.83
- 4: H21-N1-N2-C3 -82°; N1-N2-C3-N4 -150°; C3-N4-O5-C6 178°; N4-O5-C6-N7 178°; C6-N7-C8-C9 -117° | 2.13
- 5: H21-N1-N2-C3 -37°; N1-N2-C3-N4 149°; C3-N4-O5-C6 -176°; N4-O5-C6-N7 178°; C6-N7-C8-C9 -105° | 2.21

## C/N=C(\Cc1ccc(N)cc1)[S@](C)=O

- 1: N2-C3-C4-C5 89°; C3-C4-C5-C6 87°; C7-C8-N9-H22 27°; N2-C3-S12-C13 -72° | 0.00
- 2: N2-C3-C4-C5 95°; C3-C4-C5-C6 -80°; C7-C8-N9-H22 157°; N2-C3-S12-C13 -77° | 0.06
- 3: N2-C3-C4-C5 -77°; C3-C4-C5-C6 -74°; C7-C8-N9-H22 -27°; N2-C3-S12-C13 -83° | 0.74